Rocket cut from germanium, Ge28H40, heated, 1.5 ps at each temperature, computed

| temperature (K) | bonds left from before heating | pieces | outcome |
| --- | --- | --- | --- |
| 300 | 100% | 1 | holds its shape |
| 700 | 100% | 1 | holds its shape |
| 1100 | 100% | 1 | holds its shape |
| 1600 | 100% | 1 | holds its shape |
| 2200 | 92% | 1 | bends but holds |

Spider cut from silicon, H20Si14, heated, 1.5 ps at each temperature

| temperature (K) | bonds left from before heating | pieces | outcome |
| --- | --- | --- | --- |
| 300 | 100% | 1 | holds its shape |
| 700 | 100% | 1 | holds its shape |
| 1100 | 100% | 1 | holds its shape |
| 1600 | 100% | 1 | holds its shape |
| 2200 | 100% | 1 | holds its shape |

Table cut from calcium oxide, Ca20O20

Root-mean-square spreads of the atoms along three axes (Å): as cut 4.0 × 3.7 × 2.7, relaxed 3.7 × 2.5 × 1.3

Energy released: 30.7 eV, ±2%